## Calculated electron affinities of radicals (gas phase, 298.15 K, ±0.5 kcal/mol)

radical,anion,electron affinity (kcal/mol)
CC[C](N)C(=O)OC,CC[C-](N)C(=O)OC,21.0
CC[C](N)C(=O)OCC1CC1,CC[C-](N)C(=O)OCC1CC1,22.6
CC[C](N)C(=O)OCC(C)C,CC[C-](N)C(=O)OCC(C)C,23.7
C[C](N)C(=O)OCc1ccccc1,C[C-](N)C(=O)OCc1ccccc1,24.5
CCC(N)C(=O)OCC[NH],CCC(N)C(=O)OCC[NH-],26.5
CC[C](N)C(=O)OCCN,CC[C-](N)C(=O)OCCN,27.1
CC[C](N)C(=O)OCC(=O)O,CC[C-](N)C(=O)OCC(=O)O,27.2
CCC([NH])C(=O)OCC1CC1,CCC([NH-])C(=O)OCC1CC1,27.5
CCC([NH])C(=O)OC,CCC([NH-])C(=O)OC,28.2
C[C](N)C(=O)OCS,C[C-](N)C(=O)OCS,29.9
CCC([NH])C(=O)OCC(C)C,CCC([NH-])C(=O)OCC(C)C,30.9
CC[C](N)C(=O)OCC(F)(F)F,CC[C-](N)C(=O)OCC(F)(F)F,31.3
CC[C](N)C(=O)OCC(C)=O,CC[C-](N)C(=O)OCC(C)=O,31.4
CC([NH])C(=O)OCc1ccccc1,CC([NH-])C(=O)OCc1ccccc1,32.6
CC[C](N)C(=O)OCCO,CC[C-](N)C(=O)OCCO,33.0
CC([NH])C(=O)OCS,CC([NH-])C(=O)OCS,33.0
CCC([NH])C(=O)OCC(C)=O,CCC([NH-])C(=O)OCC(C)=O,34.0
C[C](N)C(=O)OC[N+](=O)[O-],C[C-](N)C(=O)OC[N+](=O)[O-],34.9
CCC([NH])C(=O)OCC(F)(F)F,CCC([NH-])C(=O)OCC(F)(F)F,36.2
CCC([NH])C(=O)OCCN,CCC([NH-])C(=O)OCCN,36.5
C[C](N)C(=O)OCS(C)(=O)=O,C[C-](N)C(=O)OCS(C)(=O)=O,38.4
CC([NH])C(=O)OC[N+](=O)[O-],CC([NH-])C(=O)OC[N+](=O)[O-],39.2
CCC([NH])C(=O)OCCO,CCC([NH-])C(=O)OCCO,45.3
CCC(N)C(=O)O[CH]C(=O)O,CCC(N)C(=O)O[CH-]C(=O)O,46.2
CC([NH])C(=O)OCS(C)(=O)=O,CC([NH-])C(=O)OCS(C)(=O)=O,46.7
CCC(N)C(=O)O[CH]C(C)=O,CCC(N)C(=O)O[CH-]C(C)=O,48.0
CC(N)C(=O)O[CH]S(C)(=O)=O,CC(N)C(=O)O[CH-]S(C)(=O)=O,51.9
[CH2]C(=O)COC(=O)C(N)CC,[CH2-]C(=O)COC(=O)C(N)CC,53.1
CCC(N)C(=O)OCC[O],CCC(N)C(=O)OCC[O-],54.2
CC(N)C(=O)OC[S],CC(N)C(=O)OC[S-],57.6
[CH2]S(=O)(=O)COC(=O)C(C)N,[CH2-]S(=O)(=O)COC(=O)C(C)N,60.7
CCC(N)C(=O)OCC([O])=O,CCC(N)C(=O)OCC(=O)[O-],92.0